# Reaction enthalpies from bond strengths (computed, gas phase, 298.15 K, bond dissociation enthalpies in kJ/mol, ±2 kJ/mol)

C#CCC(=O)OC + OO (hydrogen peroxide) → C#CCC(=O)OCO + O (water): ΔH -291 kJ/mol
  broken: C-H in C#CCC(=O)OC 417, O-O in OO (hydrogen peroxide) 210
  formed: C-O in C#CCC(=O)OCO 422, H-O in O (water) 496